# Conformers, calculated (isolated molecules, atoms numbered as in the SMILES, hydrogens last, ±0.004 eV)

## CP(C)NN[C@@]1(OC(F)(F)F)CC(C)(C)C[C@@](C)(Cl)C1

conformer  shape                                                                                                                                                                                                              relative energy (eV)
1          C1-P2-N4-N5 -81°; P2-N4-N5-C6 -153°; N4-N5-C6-O7 -52°; N5-C6-O7-C8 -71°; C6-O7-C8-F9 -76°; N5 on C6 axial; O7 on C6 equatorial; C14 on C13 axial; C15 on C13 equatorial; C18 on C17 equatorial; Cl19 on C17 axial  0.000
2          C1-P2-N4-N5 60°; P2-N4-N5-C6 -145°; N4-N5-C6-O7 -51°; N5-C6-O7-C8 -75°; C6-O7-C8-F9 40°                                                                                                                            0.038
3          C1-P2-N4-N5 84°; P2-N4-N5-C6 136°; N4-N5-C6-O7 63°; N5-C6-O7-C8 45°; C6-O7-C8-F9 166°; N5 on C6 equatorial; O7 on C6 axial; C14 on C13 axial; C15 on C13 equatorial; C18 on C17 axial; Cl19 on C17 equatorial      0.040
4          C1-P2-N4-N5 -168°; P2-N4-N5-C6 98°; N4-N5-C6-O7 -59°; N5-C6-O7-C8 -77°; C6-O7-C8-F9 159°; N5 on C6 axial; O7 on C6 equatorial; C14 on C13 axial; C15 on C13 equatorial; C18 on C17 equatorial; Cl19 on C17 axial   0.054
5          C1-P2-N4-N5 59°; P2-N4-N5-C6 -173°; N4-N5-C6-O7 -82°; N5-C6-O7-C8 46°; C6-O7-C8-F9 -70°; N5 on C6 axial; O7 on C6 equatorial; C14 on C13 axial; C15 on C13 equatorial; C18 on C17 equatorial; Cl19 on C17 axial    0.087

## CC(=O)[C@@H]1CCC[C@@H]2CCOC[C@H]21

conformer  shape                                                                                                                         relative energy (eV)
1          C1-C2-C4-C5 -90°; C2 on C4 equatorial; C9 on C8 equatorial; C12 on C13 equatorial; C7 on C8 equatorial; C4 on C13 equatorial  0.000
2          C1-C2-C4-C5 51°; C2 on C4 equatorial; C9 on C8 equatorial; C12 on C13 equatorial; C7 on C8 equatorial; C4 on C13 equatorial   0.024
3          C1-C2-C4-C5 -84°                                                                                                              0.227
4          C1-C2-C4-C5 48°                                                                                                               0.273